# Heart of single atoms of C, C20, calculated

Start (Å):
C (-0.04, 1.46, -0.03); C (0.70, 2.55, 0.05); C (1.82, 3.40, -0.03); C (3.21, 3.29, 0.04); C (4.25, 2.36, -0.05); C (4.53, 0.99, 0.03); C (4.14, -0.23, 0.03); C (3.32, -1.38, 0.08); C (2.30, -2.25, -0.03); C (1.21, -3.17, -0.03); C (0.33, -4.18, 0.06); C (-1.22, -3.23, -0.02); C (-2.23, -2.24, 0.03); C (-3.26, -1.33, 0.08); C (-4.06, -0.30, 0.06); C (-4.58, 1.06, -0.01); C (-4.21, 2.31, -0.05); C (-3.21, 3.37, -0.05); C (-1.71, 3.38, -0.03); C (-0.60, 2.63, -0.03)

Relaxed: C20
Energy released: 266 kcal/mol, ±2%